## Reaction energies (computed, gas phase, 298.15 K, from a machine-learned potential, ±3 kJ/mol)

| reaction | type | ΔH (kJ/mol) |
| --- | --- | --- |
| FC(F)(F)COCOC[SiH3] + ClCl (chlorine) -> FC(F)(F)COCOC([SiH3])Cl + Cl (hydrogen chloride) | chlorination of a saturated carbon | -131 |
| FC(F)(F)COCOC[SiH3] + ClCl (chlorine) -> FC(F)(F)C(Cl)OCOC[SiH3] + Cl (hydrogen chloride) | chlorination of a saturated carbon | -115 |
| FC(F)(F)COCOC[SiH3] + C (methane) -> CCOCOC[SiH3] + FC(F)F (fluoroform) | exchange of groups with methane | 23 |
| FC(F)(F)COCOC[SiH3] + C (methane) -> CC(F)(F)F + COCOC[SiH3] | exchange of groups with methane | 1 |
| FC(F)COCOCOc1ccccc1 + ClCl (chlorine) -> FC(F)COC(Cl)OCOc1ccccc1 + Cl (hydrogen chloride) | chlorination of a saturated carbon | -129 |
| FC(F)COCOCOc1ccccc1 + C (methane) -> CC(F)F + COCOCOc1ccccc1 | exchange of groups with methane | 8 |
| FC(F)COCOCOc1ccccc1 + ClCl (chlorine) -> FC(F)C(Cl)OCOCOc1ccccc1 + Cl (hydrogen chloride) | chlorination of a saturated carbon | -117 |
| FC(F)COCOCOc1ccccc1 + ClCl (chlorine) -> FC(F)COCOCOc1cccc(Cl)c1 + Cl (hydrogen chloride) | chlorination of the aromatic ring | -125 |
| FC(F)COCOCOc1ccccc1 + C (methane) -> CCOCOCOc1ccccc1 + FCF | exchange of groups with methane | 28 |
| FC(F)COCOCOc1ccccc1 + O[N+](=O)[O-] (nitric acid) -> O=[N+]([O-])c1ccccc1OCOCOCC(F)F + O (water) | nitration of the aromatic ring with nitric acid | -104 |
| FC(F)COCOCOc1ccccc1 + O[N+](=O)[O-] (nitric acid) -> O=[N+]([O-])c1ccc(OCOCOCC(F)F)cc1 + O (water) | nitration of the aromatic ring with nitric acid | -126 |
| FC(F)COCOCOc1ccccc1 + ClCl (chlorine) -> FC(F)COCOCOc1ccccc1Cl + Cl (hydrogen chloride) | chlorination of the aromatic ring | -111 |
| FCCOCOCOC(F)(F)F + ClCl (chlorine) -> FC(Cl)COCOCOC(F)(F)F + Cl (hydrogen chloride) | chlorination of a saturated carbon | -127 |
| FCCOCOCOC(F)(F)F + C (methane) -> CCF + COCOCOC(F)(F)F | exchange of groups with methane | 17 |
| FCCOCOCOC(F)(F)F + C (methane) -> CCOCOCOC(F)(F)F + CF (fluoromethane) | exchange of groups with methane | 24 |
| FCCOCOCOC(F)(F)F + ClCl (chlorine) -> FCC(Cl)OCOCOC(F)(F)F + Cl (hydrogen chloride) | chlorination of a saturated carbon | -130 |